## Conformers, calculated (isolated molecules, atoms numbered as in the SMILES, hydrogens last, ±0.1 kcal/mol)

### O[C@@H](Cc1ccccc1)Cc1ccc(F)cc1

conformer: shape, relative energy (kcal/mol)
1: H18-O1-C2-C3 54°; O1-C2-C3-C4 -62°; C2-C3-C4-C5 93°; O1-C2-C10-C11 173°; C2-C10-C11-C12 104°, 0.00
2: H18-O1-C2-C3 52°; O1-C2-C3-C4 -61°; C2-C3-C4-C5 93°; O1-C2-C10-C11 -68°; C2-C10-C11-C12 -104°, 0.31
3: H18-O1-C2-C3 58°; O1-C2-C3-C4 -59°; C2-C3-C4-C5 -81°; O1-C2-C10-C11 67°; C2-C10-C11-C12 99°, 0.47
4: H18-O1-C2-C3 -61°; O1-C2-C3-C4 60°; C2-C3-C4-C5 98°; O1-C2-C10-C11 172°; C2-C10-C11-C12 123°, 0.86

### O[C@@H](Cc1ccccc1)Oc1ccccc1

1: H17-O1-C2-C3 -52°; O1-C2-C3-C4 56°; C2-C3-C4-C5 -93°; O1-C2-O10-C11 72°; C2-O10-C11-C12 -11°, 0.00
2: H17-O1-C2-C3 -60°; O1-C2-C3-C4 -171°; C2-C3-C4-C5 90°; O1-C2-O10-C11 77°; C2-O10-C11-C12 -16°, 1.03
3: H17-O1-C2-C3 -60°; O1-C2-C3-C4 -169°; C2-C3-C4-C5 96°; O1-C2-O10-C11 75°; C2-O10-C11-C12 -12°, 1.09
4: H17-O1-C2-C3 -60°; O1-C2-C3-C4 -64°; C2-C3-C4-C5 94°; O1-C2-O10-C11 73°; C2-O10-C11-C12 -12°, 1.80

### O[C@@H](Cc1ccco1)OC(F)(F)F

1: H14-O1-C2-C3 175°; O1-C2-C3-C4 -174°; C2-C3-C4-C5 -109°; O1-C2-O9-C10 94°; C2-O9-C10-F11 67°, 0.00
2: H14-O1-C2-C3 -43°; O1-C2-C3-C4 64°; C2-C3-C4-C5 113°; O1-C2-O9-C10 83°; C2-O9-C10-F11 180°, 0.11
3: H14-O1-C2-C3 170°; O1-C2-C3-C4 -65°; C2-C3-C4-C5 114°; O1-C2-O9-C10 91°; C2-O9-C10-F11 68°, 0.43
4: H14-O1-C2-C3 175°; O1-C2-C3-C4 -176°; C2-C3-C4-C5 94°; O1-C2-O9-C10 92°; C2-O9-C10-F11 67°, 0.95
5: H14-O1-C2-C3 -53°; O1-C2-C3-C4 -173°; C2-C3-C4-C5 -107°; O1-C2-O9-C10 94°; C2-O9-C10-F11 -177°, 1.27

### O[C@@H](Cc1cccs1)C1CCC1

1: H13-O1-C2-C3 52°; O1-C2-C3-C4 -58°; C2-C3-C4-C5 93°; O1-C2-C9-C10 51°, 0.00
2: H13-O1-C2-C3 53°; O1-C2-C3-C4 -60°; C2-C3-C4-C5 93°; O1-C2-C9-C10 65°, 0.75
3: H13-O1-C2-C3 -173°; O1-C2-C3-C4 -176°; C2-C3-C4-C5 -113°; O1-C2-C9-C10 60°, 1.10
4: H13-O1-C2-C3 -167°; O1-C2-C3-C4 70°; C2-C3-C4-C5 117°; O1-C2-C9-C10 172°, 1.13
5: H13-O1-C2-C3 -63°; O1-C2-C3-C4 63°; C2-C3-C4-C5 -82°; O1-C2-C9-C10 67°, 1.24

### O[C@@H](Cl)COc1ccccc1

1: H12-O1-C2-Cl3 -76°; O1-C2-C4-O5 -52°; C2-C4-O5-C6 179°; C4-O5-C6-C7 -2°, 0.00
2: H12-O1-C2-Cl3 70°; O1-C2-C4-O5 70°; C2-C4-O5-C6 -179°; C4-O5-C6-C7 -179°, 1.19
3: H12-O1-C2-Cl3 58°; O1-C2-C4-O5 172°; C2-C4-O5-C6 177°; C4-O5-C6-C7 2°, 1.26
4: H12-O1-C2-Cl3 -159°; O1-C2-C4-O5 58°; C2-C4-O5-C6 -178°; C4-O5-C6-C7 179°, 2.03
5: H12-O1-C2-Cl3 -68°; O1-C2-C4-O5 -54°; C2-C4-O5-C6 108°; C4-O5-C6-C7 -25°, 2.21

### O[C@@H](F)CC(F)(F)F

1: H9-O1-C2-F3 67°; O1-C2-C4-C5 174°; C2-C4-C5-F6 -173°, 0.00
2: H9-O1-C2-F3 73°; O1-C2-C4-C5 75°; C2-C4-C5-F6 -66°, 0.01
3: H9-O1-C2-F3 64°; O1-C2-C4-C5 -50°; C2-C4-C5-F6 72°, 2.26
4: H9-O1-C2-F3 174°; O1-C2-C4-C5 77°; C2-C4-C5-F6 -56°, 2.98